Computed torsional profiles (gas phase, the rest relaxed at each angle, atoms numbered as in the SMILES, hydrogens last, ±0.1 kcal/mol):

**CC(=O)OC=C=O**

| C2-O4-C5-C6 angle (degrees) | energy (kcal/mol) |
| --- | --- |
| -150 | 3.2 |
| -120 | 3.7 |
| -90 | 4.4 |
| -60 | 4.0 |
| -30 | 1.6 |
| 0 | 0.0 |
| 30 | 1.6 |
| 60 | 4.0 |
| 90 | 4.4 |
| 120 | 3.7 |
| 150 | 3.2 |
| 180 | 3.0 |

**CS[C@@H](O)Cl**

| C1-S2-C3-O4 angle (degrees) | energy (kcal/mol) |
| --- | --- |
| -150 | 2.1 |
| -120 | 3.5 |
| -90 | 2.7 |
| -60 | 1.9 |
| -30 | 3.6 |
| 0 | 5.0 |
| 30 | 2.4 |
| 60 | 0.0 |
| 90 | 1.8 |
| 120 | 4.4 |
| 150 | 2.8 |
| 180 | 0.9 |

**FC(F)(F)Oc1cnc[nH]1**

| F1-C2-O5-C6 angle (degrees) | energy (kcal/mol) |
| --- | --- |
| -150 | 1.8 |
| -120 | 3.3 |
| -90 | 1.6 |
| -60 | 0.0 |
| -30 | 1.7 |
| 0 | 3.3 |
| 30 | 1.7 |
| 60 | 0.0 |
| 90 | 1.6 |
| 120 | 3.3 |
| 150 | 1.8 |
| 180 | 0.0 |

**COc1cccc(C)c1**

| C1-O2-C3-C4 angle (degrees) | energy (kcal/mol) |
| --- | --- |
| -150 | 1.2 |
| -120 | 2.9 |
| -90 | 3.1 |
| -60 | 2.7 |
| -30 | 1.1 |
| 0 | 0.0 |
| 30 | 1.1 |
| 60 | 2.7 |
| 90 | 3.1 |
| 120 | 2.9 |
| 150 | 1.2 |
| 180 | 0.1 |

**C=C(C)N1C=CC=CC1**

| C1-C2-N4-C5 angle (degrees) | energy (kcal/mol) |
| --- | --- |
| -150 | 0.4 |
| -120 | 3.2 |
| -90 | 6.1 |
| -60 | 4.4 |
| -30 | 2.8 |
| 0 | 3.5 |
| 30 | 2.8 |
| 60 | 4.4 |
| 90 | 6.1 |
| 120 | 3.2 |
| 150 | 0.4 |
| 180 | 0.0 |